## Geometry (computed, gas phase, Å, at the energy minimum)

### COc1nc(C(=O)NB(O)O)nc2c(B(O)O)ncnc12, C8H9B2N5O6

Rotational constants (GHz): 0.455, 0.199, 0.138

30
C8H9B2N5O6
C 0.01 0.51 -3.74
O 1.08 0.67 -2.80
C 0.80 0.43 -1.54
N -0.40 0.06 -1.16
C -0.60 -0.17 0.16
C -2.00 -0.60 0.56
O -2.27 -0.81 1.73
N -2.88 -0.72 -0.46
B -4.27 -1.13 -0.30
O -5.00 -1.20 -1.45
O -4.78 -1.42 0.91
N 0.27 -0.06 1.13
C 1.52 0.32 0.75
C 2.55 0.46 1.72
B 2.33 0.19 3.29
O 3.41 0.36 4.09
O 1.15 -0.19 3.80
N 3.76 0.84 1.34
C 3.97 1.07 0.02
N 3.10 0.97 -0.96
C 1.86 0.59 -0.58
H 0.44 0.76 -4.70
H -0.35 -0.52 -3.73
H -0.81 1.18 -3.49
H -2.50 -0.51 -1.37
H -5.90 -1.47 -1.27
H -4.10 -1.31 1.59
H 4.17 0.64 3.57
H 0.47 -0.28 3.12
H 4.98 1.37 -0.25

### CO[C@H](O)CC(F)F, C4H8F2O2

Rotational constants (GHz): 3.802, 1.169, 1.089

16
C4H8F2O2
C 0.64 0.52 2.20
O 0.33 0.65 0.82
C -0.52 -0.37 0.37
O 0.07 -1.64 0.45
C -0.93 0.01 -1.04
C 0.24 0.33 -1.93
F 1.05 -0.77 -2.06
F -0.20 0.63 -3.18
H -0.27 0.53 2.80
H 1.19 -0.40 2.40
H 1.25 1.38 2.46
H -1.40 -0.44 1.01
H 0.75 -1.70 -0.24
H -1.50 -0.80 -1.49
H -1.56 0.90 -1.00
H 0.86 1.15 -1.58

### O[C@H]1CNCCO1, C4H9NO2

Rotational constants (GHz): 3.842, 2.983, 2.231

16
C4H9NO2
O 0.97 1.77 0.66
C 1.28 0.43 0.44
C 0.31 -0.46 1.22
N -1.02 -0.19 0.68
C -1.07 -0.60 -0.72
C -0.05 0.21 -1.49
O 1.25 0.08 -0.93
H 0.01 1.82 0.76
H 2.31 0.28 0.75
H 0.35 -0.21 2.27
H 0.62 -1.51 1.09
H -1.72 -0.66 1.23
H -2.07 -0.42 -1.11
H -0.84 -1.67 -0.83
H -0.35 1.26 -1.50
H 0.03 -0.14 -2.52

### C[C@H](CCc1cccc(/N=C\[C@@H]2CCCCNC2)c1)c1cnns1, C19H26N4S

Rotational constants (GHz): 0.267, 0.152, 0.108

50
C19H26N4S
C 3.09 -2.09 -2.18
C 3.20 -1.51 -0.77
C 1.85 -1.49 -0.05
C 1.24 -2.87 0.20
C -0.05 -2.73 0.96
C -0.13 -3.04 2.32
C -1.32 -2.82 3.02
C -2.43 -2.28 2.38
C -2.35 -1.95 1.03
N -3.47 -1.39 0.38
C -3.42 -0.17 0.01
C -2.30 0.82 0.21
C -2.86 2.12 0.79
C -1.85 3.25 0.97
C -1.37 3.85 -0.35
C -0.20 3.10 -1.01
N -0.22 1.65 -0.91
C -1.52 1.01 -1.10
C -1.17 -2.21 0.32
C 3.77 -0.12 -0.83
C 3.14 1.04 -1.20
N 3.93 2.15 -1.17
N 5.14 1.92 -0.80
S 5.37 0.29 -0.46
H 2.76 -3.13 -2.16
H 2.38 -1.51 -2.77
H 4.06 -2.06 -2.69
H 3.89 -2.14 -0.19
H 1.15 -0.88 -0.63
H 1.98 -0.99 0.92
H 1.94 -3.49 0.76
H 1.05 -3.37 -0.75
H 0.73 -3.44 2.83
H -1.38 -3.06 4.07
H -3.35 -2.10 2.91
H -4.30 0.21 -0.51
H -1.60 0.38 0.93
H -3.67 2.47 0.14
H -3.32 1.89 1.76
H -1.00 2.91 1.56
H -2.34 4.03 1.55
H -1.06 4.89 -0.21
H -2.22 3.89 -1.04
H -0.15 3.38 -2.06
H 0.74 3.43 -0.56
H 0.15 1.37 -0.01
H -2.10 1.60 -1.81
H -1.36 0.03 -1.56
H -1.13 -1.98 -0.73
H 2.10 1.15 -1.49